Calculated positions (Å) and forces (eV/Å, ±0.009), one bond to hydrogen stretched or pressed. Atoms in the order of the SMILES, hydrogens last

| molecule | bond | relaxed length (Å) | length (Å) | force on H, away from its neighbour (eV/Å) | energy above the relaxed shape (eV) |
| --- | --- | --- | --- | --- | --- |
| CP(C)C[C@H](C(=O)O)C(C)(C)C | C1–H15 | 1.090 | 0.960 | 6.351 | 0.363 |

CP(C)C[C@H](C(=O)O)C(C)(C)C

| atom | x (Å) | y (Å) | z (Å) | Fx (eV/Å) | Fy (eV/Å) | Fz (eV/Å) |
| --- | --- | --- | --- | --- | --- | --- |
| C1 | 1.566 | 3.058 | -1.524 | 1.327 | -4.006 | -4.372 |
| P2 | 0.168 | 1.883 | -1.701 | 0.046 | -0.061 | -0.051 |
| C3 | 0.925 | 0.715 | -2.902 | 0.000 | 0.014 | 0.003 |
| C4 | 0.434 | 0.919 | -0.148 | -0.021 | 0.008 | -0.012 |
| C5 | -0.604 | -0.192 | 0.026 | 0.010 | -0.001 | 0.029 |
| C6 | -1.945 | 0.448 | 0.303 | -0.010 | 0.005 | -0.012 |
| O7 | -2.153 | 1.301 | 1.127 | 0.001 | 0.003 | 0.008 |
| O8 | -2.926 | -0.056 | -0.473 | -0.010 | 0.004 | 0.003 |
| C9 | -0.250 | -1.228 | 1.136 | 0.013 | -0.015 | -0.040 |
| C10 | 0.919 | -2.082 | 0.644 | -0.004 | 0.042 | -0.006 |
| C11 | -1.448 | -2.148 | 1.373 | 0.019 | 0.004 | -0.009 |
| C12 | 0.130 | -0.544 | 2.447 | -0.020 | 0.022 | 0.003 |
| H13 | 1.703 | 3.604 | -2.457 | 0.017 | -0.088 | -0.057 |
| H14 | 2.497 | 2.545 | -1.275 | -0.004 | -0.053 | -0.085 |
| H15 | 1.365 | 3.697 | -0.836 | -1.350 | 4.205 | 4.564 |
| H16 | 0.995 | 1.196 | -3.877 | -0.001 | 0.002 | 0.003 |
| H17 | 1.923 | 0.401 | -2.590 | -0.013 | 0.008 | 0.005 |
| H18 | 0.295 | -0.166 | -3.015 | -0.015 | -0.025 | -0.009 |
| H19 | 0.352 | 1.615 | 0.688 | 0.000 | -0.005 | 0.003 |
| H20 | 1.446 | 0.508 | -0.150 | 0.011 | -0.004 | 0.001 |
| H21 | -0.708 | -0.757 | -0.903 | 0.002 | -0.003 | -0.006 |
| H22 | -3.733 | 0.413 | -0.223 | 0.011 | -0.005 | -0.003 |
| H23 | 1.173 | -2.829 | 1.396 | 0.001 | -0.016 | 0.014 |
| H24 | 0.658 | -2.605 | -0.277 | -0.002 | -0.008 | -0.003 |
| H25 | 1.810 | -1.485 | 0.457 | -0.005 | -0.007 | 0.006 |
| H26 | -1.787 | -2.601 | 0.440 | -0.005 | -0.003 | 0.001 |
| H27 | -1.170 | -2.948 | 2.059 | 0.001 | -0.001 | 0.009 |
| H28 | -2.287 | -1.609 | 1.813 | -0.011 | 0.005 | 0.005 |
| H29 | -0.662 | 0.121 | 2.788 | 0.004 | 0.000 | 0.004 |
| H30 | 0.301 | -1.299 | 3.215 | 0.005 | -0.017 | 0.006 |
| H31 | 1.045 | 0.038 | 2.343 | 0.004 | -0.001 | -0.003 |